Computed conformers (gas phase, atoms numbered as in the SMILES, hydrogens last, machine-learned potential, ±0.4 kJ/mol)

C[Si](C)(C)[C@@H]1CC[C@H](N(O)B(O)O)[C@@H]2CCCC[C@H]21:

conformer	shape	ΔE (kJ/mol)
1	C1-Si2-C5-C6 86°; C7-C8-N9-O10 -64°; C8-N9-O10-H35 -91°; C8-N9-B11-O12 -164°; N9-B11-O12-H36 6°; Si2 on C5 equatorial; N9 on C8 axial; C15 on C14 equatorial; C18 on C19 equatorial; C8 on C14 equatorial; C5 on C19 equatorial; hydrogen bond O12-H···O10 2.22 Å	0.0
2	C1-Si2-C5-C6 -31°; C7-C8-N9-O10 -66°; C8-N9-O10-H35 -178°; C8-N9-B11-O12 -5°; N9-B11-O12-H36 179°; Si2 on C5 equatorial; N9 on C8 axial; C15 on C14 equatorial; C18 on C19 equatorial; C8 on C14 equatorial; C5 on C19 equatorial; hydrogen bond O10-H···O13 2.04 Å	21.6
3	C1-Si2-C5-C6 86°; C7-C8-N9-O10 -68°; C8-N9-O10-H35 120°; C8-N9-B11-O12 176°; N9-B11-O12-H36 -179°; Si2 on C5 equatorial; N9 on C8 axial; C15 on C14 equatorial; C18 on C19 equatorial; C8 on C14 equatorial; C5 on C19 equatorial	22.7
4	C1-Si2-C5-C6 -154°; C7-C8-N9-O10 -73°; C8-N9-O10-H35 -171°; C8-N9-B11-O12 173°; N9-B11-O12-H36 179°; hydrogen bond O10-H···O12 2.02 Å	39.8
5	C1-Si2-C5-C6 -153°; C7-C8-N9-O10 -76°; C8-N9-O10-H35 123°; C8-N9-B11-O12 -6°; N9-B11-O12-H36 -174°	48.9

CCCNC(=O)[C@@H](N)CO:

conformer	shape	ΔE (kJ/mol)
1	C1-C2-C3-N4 62°; C2-C3-N4-C5 85°; C3-N4-C5-O6 3°; N4-C5-C7-N8 32°; C5-C7-N8-H20 -164°; hydrogen bond O10-H···O6 2.28 Å	0.0
2	C1-C2-C3-N4 63°; C2-C3-N4-C5 -103°; C3-N4-C5-O6 0°; N4-C5-C7-N8 28°; C5-C7-N8-H20 -164°	0.4
3	C1-C2-C3-N4 -178°; C2-C3-N4-C5 82°; C3-N4-C5-O6 4°; N4-C5-C7-N8 -11°; C5-C7-N8-H20 -83°	9.1
4	C1-C2-C3-N4 -178°; C2-C3-N4-C5 84°; C3-N4-C5-O6 2°; N4-C5-C7-N8 160°; C5-C7-N8-H20 32°; hydrogen bond O10-H···N8 2.21 Å	10.2
5	C1-C2-C3-N4 63°; C2-C3-N4-C5 85°; C3-N4-C5-O6 0°; N4-C5-C7-N8 23°; C5-C7-N8-H20 75°	11.4